Computed reaction energies (isolated molecules, 298.15 K, ±2 to 5 kJ/mol)

reaction	type	heat of reaction (kJ/mol)	Gibbs energy of reaction (kJ/mol)
CSc1ccc(CO)nc1 + nitric acid, O[N+](=O)[O-] ⇌ CSc1ccc(CO)nc1[N+](=O)[O-] + water, O	nitration of the aromatic ring with nitric acid	-103	-99
CSc1ccc(CO)nc1 + methane, C ⇌ methanol, CO + CSc1ccc(C)nc1	exchange of groups with methane	28	17
c1cc2nonc2cn1 + nitric acid, O[N+](=O)[O-] ⇌ O=[N+]([O-])c1cc2nonc2cn1 + water, O	nitration of the aromatic ring with nitric acid	-106	-100
c1cc2nonc2cn1 + chlorine, ClCl ⇌ Clc1nccc2nonc12 + hydrogen chloride, Cl	chlorination of the aromatic ring	-122	-120
NC(=O)c1sc2cccc(Br)c2c1OC(F)(F)F + methane, C ⇌ Cc1sc2cccc(Br)c2c1OC(F)(F)F + formamide, NC=O	exchange of groups with methane	24	12
NC(=O)c1sc2cccc(Br)c2c1OC(F)(F)F + nitric acid, O[N+](=O)[O-] ⇌ NC(=O)c1sc2c([N+](=O)[O-])ccc(Br)c2c1OC(F)(F)F + water, O	nitration of the aromatic ring with nitric acid	-118	-111
C=CCCC(=O)Br + hydrogen chloride, Cl ⇌ CC(Cl)CCC(=O)Br	addition of hydrogen chloride to the C=C bond	-78	-29
C=CCCC(=O)Br + 1,3-butadiene, C=CC=C ⇌ O=C(Br)CCC1CC=CCC1	Diels-Alder reaction with 1,3-butadiene	-167	-102